Interaction energies, calculated (gas phase, molecules kept rigid in the shapes that they have in contact, zero with the same shapes far apart, machine-learned potential, ±0.1 kcal/mol)

C#CCC=C=O and C#N, C···C:

| distance (Å) | interaction energy (kcal/mol) |
| --- | --- |
| 2.86 | -1.7 |
| 3.06 | -3.2 |
| 3.26 | -3.6 |
| 3.46 | -3.4 |
| 3.66 | -3.0 |
| 3.96 | -2.3 |
| 4.26 | -1.7 |
| 4.76 | -1.0 |
| 5.26 | -0.6 |
| 6.26 | -0.2 |
| 7.26 | -0.1 |
| 9.26 | 0.0 |

CN(C)/C=C/Cl and c1cc[nH]c1, Cl···H:

| distance (Å) | interaction energy (kcal/mol) |
| --- | --- |
| 2.20 | -3.9 |
| 2.40 | -6.0 |
| 2.60 | -6.5 |
| 2.80 | -6.2 |
| 3.00 | -5.6 |
| 3.30 | -4.5 |
| 3.60 | -3.6 |
| 4.10 | -2.3 |
| 4.60 | -1.6 |
| 5.60 | -0.7 |
| 6.60 | -0.4 |
| 8.60 | -0.1 |

C1=COCC1 and c1ccccc1, C···C:

| distance (Å) | interaction energy (kcal/mol) |
| --- | --- |
| 3.18 | -1.8 |
| 3.38 | -3.3 |
| 3.58 | -3.6 |
| 3.78 | -3.4 |
| 3.98 | -2.9 |
| 4.28 | -2.2 |
| 4.58 | -1.6 |
| 5.08 | -0.9 |
| 5.58 | -0.5 |
| 6.58 | -0.2 |
| 7.58 | -0.1 |
| 9.58 | 0.0 |